Enthalpies of isomers (calculated, gas phase, 298.15 K)

**C9H8F3NO2 (±0.03 eV)**

isomer,enthalpy above the lowest of these (eV)
Cc1ccc(N(C(=O)O)C(F)(F)F)cc1,0.000
N[C@H](C(=O)O)c1ccc(C(F)(F)F)cc1,0.100
O=C(O)[C@H](Cc1ccncc1)C(F)(F)F,0.183
O/N=C(\O)Cc1ccc(C(F)(F)F)cc1,1.777
O/N=C(\COc1ccccc1)C(F)(F)F,2.926

**C7H12BrP (±0.018 eV)**

isomer,enthalpy above the lowest of these (eV)
CP(C)[C@H]1CCC=C1Br,0.000
C#CCC[C@H](Br)P(C)C,1.118
C#C[C@H](Br)CCP(C)C,1.285

**C9H20N2 (±0.009 eV)**

isomer,enthalpy above the lowest of these (eV)
CC(C)[C@H]1CCC[C@@H](CN)N1,0.000
CC(C)[C@H]1CCC[C@H](CN)N1,0.132

**C15H28OS (±0.012 eV)**

isomer,enthalpy above the lowest of these (eV)
S[C@H]1CCC[C@@H](OCC2CCCCCCC2)C1,0.000
S[C@H]1CCC[C@H](OCC2CCCCCCC2)C1,0.011